## Computed enthalpies of homolysis of C#CC=CC=CCF (isolated molecules, 298.15 K, machine-learned potential, ±0.02 eV)

bond: radicals formed | enthalpy of homolysis (eV)
- C-C: [C]#C + [CH]=CC=CCF | 6.060
- C-H: [C]#CC=CC=CCF + hydrogen atom, [H] | 5.555
- C-C: [CH]=CC#C + [CH]=CCF | 5.202
- C-H: C#CC=CC=[C]CF + hydrogen atom, [H] | 4.807
- C-H: C#CC=[C]C=CCF + hydrogen atom, [H] | 4.552
- C-C: [CH]=CC=CC#C + [CH2]F | 4.462
- C-H: C#C[C]=CC=CCF + hydrogen atom, [H] | 4.445
- C-H: C#CC=C[C]=CCF + hydrogen atom, [H] | 4.286
- C-F: C#CC=CC=C[CH2] + fluorine atom, [F] | 3.886
- C-H: C#CC=CC=C[CH]F + hydrogen atom, [H] | 3.337